**Calculated conformers of CC(=O)[C@H]1CC[C@H]2N[C@@](CCO)([N+](=O)[O-])CC[C@@H]2C1 (gas phase, atoms numbered as in the SMILES, hydrogens last, ±0.1 kcal/mol)**

{"conformer": "1", "shape": "C1-C2-C4-C5 46°; N8-C9-C10-C11 -67°; C9-C10-C11-O12 -76°; C10-C11-O12-H34 -68°; N8-C9-N13-O14 -24°", "relative_energy_kcal_per_mol": 0.00}
{"conformer": "2", "shape": "C1-C2-C4-C5 46°; N8-C9-C10-C11 55°; C9-C10-C11-O12 -73°; C10-C11-O12-H34 172°; N8-C9-N13-O14 175°; hydrogen bond N8-H···O12 2.07 Å", "relative_energy_kcal_per_mol": 0.58}
{"conformer": "3", "shape": "C1-C2-C4-C5 48°; N8-C9-C10-C11 169°; C9-C10-C11-O12 75°; C10-C11-O12-H34 -174°; N8-C9-N13-O14 -48°", "relative_energy_kcal_per_mol": 3.36}
{"conformer": "4", "shape": "C1-C2-C4-C5 167°; N8-C9-C10-C11 -66°; C9-C10-C11-O12 65°; C10-C11-O12-H34 -36°; N8-C9-N13-O14 -22°; hydrogen bond O12-H···N8 1.99 Å", "relative_energy_kcal_per_mol": 4.09}
{"conformer": "5", "shape": "C1-C2-C4-C5 173°; N8-C9-C10-C11 177°; C9-C10-C11-O12 80°; C10-C11-O12-H34 -175°; N8-C9-N13-O14 136°", "relative_energy_kcal_per_mol": 4.76}